A distorted molecule, calculated positions (Å) and forces (eV/Å, ±0.009). Atoms in the order of the SMILES, hydrogens last

## O=CN(CO)COC(F)(F)F

Energy above the relaxed shape: 3.287 eV

17
positions, forces
O 1.315 2.777 0.258 6.557 13.181 8.659
C 0.892 1.853 -0.071 -5.932 -8.844 -16.547
N 0.465 0.681 0.149 -0.664 -3.121 4.880
C 0.600 0.531 1.589 -0.473 -1.577 1.103
O 1.935 0.419 1.988 -0.006 0.078 -0.070
C 0.065 -0.405 -0.658 -0.059 0.302 -0.717
O -1.370 -0.549 -0.537 0.210 0.195 0.149
C -1.860 -1.693 -1.036 -0.005 -0.056 -0.114
F -1.531 -1.866 -2.322 -0.007 0.011 0.069
F -1.407 -2.768 -0.379 0.007 0.012 0.010
F -3.173 -1.666 -0.937 0.059 0.024 0.025
H 0.716 1.918 -1.486 0.119 -0.467 1.920
H 0.092 -0.384 1.878 -0.005 0.029 0.229
H 0.116 1.386 2.057 -0.031 -0.022 0.076
H 2.334 1.286 1.861 0.124 -0.060 0.143
H 0.313 -0.207 -1.699 0.055 0.185 0.038
H 0.537 -1.329 -0.327 0.048 0.127 0.147

Bond to hydrogen, length, relaxed length, force on H away from its neighbour:
C2–H12 1.427 1.098 -1.939
C4–H13 1.086 1.086 0.039
C4–H14 1.088 1.088 0.029
O5–H15 0.963 0.963 -0.022
C6–H16 1.088 1.088 0.010
C6–H17 1.089 1.089 -0.042